**Conformers, calculated (gas phase, atoms numbered as in the SMILES, hydrogens last, machine-learned potential, ±0.004 eV)**

CCOCc1nnsc1C(=O)O[C@H](SC)N(C)COCCB(O)O:

conformer: shape, ΔE (eV)
1: C1-C2-O3-C4 -179°; C2-O3-C4-C5 -72°; O3-C4-C5-N6 105°; S8-C9-C10-O11 3°; C9-C10-O12-C13 -179°; hydrogen bond O24-H···O11 2.25 Å, 0.000
2: C1-C2-O3-C4 174°; C2-O3-C4-C5 68°; O3-C4-C5-N6 -99°; S8-C9-C10-O11 -1°; C9-C10-O12-C13 -179°, 0.041
3: C1-C2-O3-C4 78°; C2-O3-C4-C5 75°; O3-C4-C5-N6 -100°; S8-C9-C10-O11 -167°; C9-C10-O12-C13 -179°; hydrogen bond O23-H···O19 1.92 Å, 0.050
4: C1-C2-O3-C4 179°; C2-O3-C4-C5 -167°; O3-C4-C5-N6 -108°; S8-C9-C10-O11 -170°; C9-C10-O12-C13 -178°, 0.243
5: C1-C2-O3-C4 178°; C2-O3-C4-C5 71°; O3-C4-C5-N6 -100°; S8-C9-C10-O11 -170°; C9-C10-O12-C13 -179°, 0.338

CCOCc1nsc([N+](=O)[O-])n1:

1: C1-C2-O3-C4 179°; C2-O3-C4-C5 71°; O3-C4-C5-N6 -114°; S7-C8-N9-O10 3°, 0.000
2: C1-C2-O3-C4 -175°; C2-O3-C4-C5 -86°; O3-C4-C5-N6 -111°; S7-C8-N9-O10 178°, 0.007
3: C1-C2-O3-C4 -179°; C2-O3-C4-C5 -175°; O3-C4-C5-N6 -106°; S7-C8-N9-O10 -178°, 0.013
4: C1-C2-O3-C4 81°; C2-O3-C4-C5 78°; O3-C4-C5-N6 -100°; S7-C8-N9-O10 -179°, 0.053

CCOCn1c(F)nnc1Cl:

1: C1-C2-O3-C4 -178°; C2-O3-C4-N5 -71°; O3-C4-N5-C6 -73°, 0.000
2: C1-C2-O3-C4 -75°; C2-O3-C4-N5 -71°; O3-C4-N5-C6 -73°, 0.040
3: C1-C2-O3-C4 96°; C2-O3-C4-N5 -71°; O3-C4-N5-C6 -69°, 0.050
4: C1-C2-O3-C4 -180°; C2-O3-C4-N5 -178°; O3-C4-N5-C6 -88°, 0.071
5: C1-C2-O3-C4 71°; C2-O3-C4-N5 168°; O3-C4-N5-C6 91°, 0.120

CCOCn1cncc1OC(=O)c1ccccc1N:

1: C1-C2-O3-C4 177°; C2-O3-C4-N5 66°; O3-C4-N5-C6 -107°; C8-C9-O10-C11 -109°; C9-O10-C11-O12 -5°; hydrogen bond N19-H···O12 1.95 Å, 0.000
2: C1-C2-O3-C4 -177°; C2-O3-C4-N5 -66°; O3-C4-N5-C6 111°; C8-C9-O10-C11 110°; C9-O10-C11-O12 3°; hydrogen bond N19-H···O12 1.95 Å, 0.005
3: C1-C2-O3-C4 178°; C2-O3-C4-N5 64°; O3-C4-N5-C6 -134°; C8-C9-O10-C11 -124°; C9-O10-C11-O12 2°; hydrogen bond N19-H···O12 1.95 Å, 0.011
4: C1-C2-O3-C4 -94°; C2-O3-C4-N5 66°; O3-C4-N5-C6 -108°; C8-C9-O10-C11 -114°; C9-O10-C11-O12 -4°; hydrogen bond N19-H···O12 1.95 Å, 0.045
5: C1-C2-O3-C4 81°; C2-O3-C4-N5 -163°; O3-C4-N5-C6 -113°; C8-C9-O10-C11 -114°; C9-O10-C11-O12 -3°; hydrogen bond N19-H···O12 1.95 Å, 0.095

CCO/N=C/[C@]1(N)[C@@H](C#C[C@@H]2C[C@H]2NN)N1C(=O)O:

1: C1-C2-O3-N4 180°; C2-O3-N4-C5 -180°; N4-C5-C6-N7 142°; C5-C6-N7-H26 174°; C12-C13-N14-N15 159°, 0.000
2: C1-C2-O3-N4 178°; C2-O3-N4-C5 -178°; N4-C5-C6-N7 -10°; C5-C6-N7-H26 46°; C12-C13-N14-N15 157°, 0.028
3: C1-C2-O3-N4 -74°; C2-O3-N4-C5 179°; N4-C5-C6-N7 -10°; C5-C6-N7-H26 171°; C12-C13-N14-N15 -85°, 0.029
4: C1-C2-O3-N4 -179°; C2-O3-N4-C5 179°; N4-C5-C6-N7 10°; C5-C6-N7-H26 -28°; C12-C13-N14-N15 159°, 0.031
5: C1-C2-O3-N4 -73°; C2-O3-N4-C5 -180°; N4-C5-C6-N7 144°; C5-C6-N7-H26 -61°; C12-C13-N14-N15 160°, 0.097

CCO/N=C/[C@]1(N)[C@@H](C#C[C@@H]2C[C@@H]2NN)N1C(=O)O:

1: C1-C2-O3-N4 -72°; C2-O3-N4-C5 174°; N4-C5-C6-N7 9°; C5-C6-N7-H26 -154°; C12-C13-N14-N15 -156°, 0.000
2: C1-C2-O3-N4 -73°; C2-O3-N4-C5 178°; N4-C5-C6-N7 -11°; C5-C6-N7-H26 158°; C12-C13-N14-N15 -152°, 0.103
3: C1-C2-O3-N4 -73°; C2-O3-N4-C5 175°; N4-C5-C6-N7 10°; C5-C6-N7-H26 -153°; C12-C13-N14-N15 91°, 0.123
4: C1-C2-O3-N4 -177°; C2-O3-N4-C5 -178°; N4-C5-C6-N7 12°; C5-C6-N7-H26 -153°; C12-C13-N14-N15 -151°, 0.129
5: C1-C2-O3-N4 73°; C2-O3-N4-C5 -170°; N4-C5-C6-N7 149°; C5-C6-N7-H26 -61°; C12-C13-N14-N15 -151°, 0.170